Effects of one substituent (calculated, gas phase, 298.15 K, machine-learned potential, ±0.03 eV)

Bond dissociation enthalpy

substituent      molecule             product                       bond dissociation enthalpy (eV)
methylsulfonyl   COCC#CCS(C)(=O)=O    [C]#CCOC + [CH2]S(C)(=O)=O    5.482
methyl           CCC#CCOC             [CH2]C + [C]#CCOC             5.377
H                CC#CCOC              [CH3] + [C]#CCOC              5.438
carboxy          COCC#CCC(=O)O        [C]#CCOC + [CH2]C(=O)O        5.147
tert-butyl       COCC#CCC(C)(C)C      [C]#CCOC + [CH2]C(C)(C)C      5.479
methoxycarbonyl  COCC#CCC(=O)OC       [C]#CCOC + [CH2]C(=O)OC       5.155
acetyl           COCC#CCC(C)=O        [C]#CCOC + [CH2]C(C)=O        5.114
fluoro           COCC#CCF             [C]#CCOC + [CH2]F             5.336
hydroxymethyl    COCC#CCCO            [C]#CCOC + [CH2]CO            5.463
hydroxy          COCC#CCO             [C]#CCOC + [CH2]O             5.172
amino            COCC#CCN             [C]#CCOC + [CH2]N             5.051
methoxy          COCC#CCOC            [CH2]OC + [C]#CCOC            5.168
trifluoromethyl  COCC#CCC(F)(F)F      [C]#CCOC + [CH2]C(F)(F)F      5.440
acetamido        COCC#CCNC(C)=O       [C]#CCOC + [CH2]NC(C)=O       5.035
vinyl            C=CCC#CCOC           [CH2]C=C + [C]#CCOC           4.761
dimethylamino    COCC#CCN(C)C         [C]#CCOC + [CH2]N(C)C         5.022
nitro            COCC#CC[N+](=O)[O-]  [C]#CCOC + [CH2][N+](=O)[O-]  5.242
aminomethyl      COCC#CCCN            [C]#CCOC + [CH2]CN            5.451
ethynyl          C#CCC#CCOC           C#C[CH2] + [C]#CCOC           4.788
isopropyl        COCC#CCC(C)C         [C]#CCOC + [CH2]C(C)C         5.435
cyano            COCC#CCC#N           [C]#CCOC + [CH2]C#N           4.934
mercapto         COCC#CCS             [C]#CCOC + [CH2]S             5.048
ethyl            CCCC#CCOC            [CH2]CC + [C]#CCOC            5.412
carbamoyl        COCC#CCC(N)=O        [C]#CCOC + [CH2]C(N)=O        5.293
acetoxy          COCC#CCOC(C)=O       [C]#CCOC + [CH2]OC(C)=O       5.255
benzyl           COCC#CCCc1ccccc1     [C]#CCOC + [CH2]Cc1ccccc1     5.470
chloro           COCC#CCCl            [C]#CCOC + [CH2]Cl            5.200
methylthio       COCC#CCSC            [C]#CCOC + [CH2]SC            5.040
cyclopropyl      COCC#CCC1CC1         [C]#CCOC + [CH2]C1CC1         5.290
phenyl           COCC#CCc1ccccc1      [C]#CCOC + [CH2]c1ccccc1      4.832
formyl           COCC#CCC=O           [C]#CCOC + [CH2]C=O           5.037
bromo            COCC#CCBr            [C]#CCOC + [CH2]Br            5.282

substituent      molecule                       product                                bond dissociation enthalpy (eV)
phenyl           c1ccc(-c2ccccc2-c2ccccc2)cc1   [c]1cccc(-c2ccccc2)c1-c1ccccc1 + [H]   4.887
trifluoromethyl  FC(F)(F)c1ccccc1-c1ccccc1      FC(F)(F)c1[c]cccc1-c1ccccc1 + [H]      4.916
ethynyl          C#Cc1ccccc1-c1ccccc1           C#Cc1[c]cccc1-c1ccccc1 + [H]           4.933
methylthio       CSc1ccccc1-c1ccccc1            CSc1[c]cccc1-c1ccccc1 + [H]            4.902
fluoro           Fc1ccccc1-c1ccccc1             Fc1[c]cccc1-c1ccccc1 + [H]             4.989
bromo            Brc1ccccc1-c1ccccc1            Brc1[c]cccc1-c1ccccc1 + [H]            4.932
chloro           Clc1ccccc1-c1ccccc1            Clc1[c]cccc1-c1ccccc1 + [H]            4.949
acetamido        CC(=O)Nc1ccccc1-c1ccccc1       CC(=O)Nc1[c]cccc1-c1ccccc1 + [H]       4.907
methoxycarbonyl  COC(=O)c1ccccc1-c1ccccc1       COC(=O)c1[c]cccc1-c1ccccc1 + [H]       4.949
methyl           Cc1ccccc1-c1ccccc1             Cc1[c]cccc1-c1ccccc1 + [H]             4.847
ethyl            CCc1ccccc1-c1ccccc1            CCc1[c]cccc1-c1ccccc1 + [H]            4.868
carbamoyl        NC(=O)c1ccccc1-c1ccccc1        NC(=O)c1[c]cccc1-c1ccccc1 + [H]        4.956
aminomethyl      NCc1ccccc1-c1ccccc1            NCc1[c]cccc1-c1ccccc1 + [H]            4.861
nitro            O=[N+]([O-])c1ccccc1-c1ccccc1  O=[N+]([O-])c1[c]cccc1-c1ccccc1 + [H]  4.999
amino            Nc1ccccc1-c1ccccc1             Nc1[c]cccc1-c1ccccc1 + [H]             4.900
acetoxy          CC(=O)Oc1ccccc1-c1ccccc1       CC(=O)Oc1[c]cccc1-c1ccccc1 + [H]       4.969
cyano            N#Cc1ccccc1-c1ccccc1           N#Cc1[c]cccc1-c1ccccc1 + [H]           4.956
acetyl           CC(=O)c1ccccc1-c1ccccc1        CC(=O)c1[c]cccc1-c1ccccc1 + [H]        4.926
carboxy          O=C(O)c1ccccc1-c1ccccc1        O=C(O)c1[c]cccc1-c1ccccc1 + [H]        4.927
formyl           O=Cc1ccccc1-c1ccccc1           O=Cc1[c]cccc1-c1ccccc1 + [H]           4.973
hydroxymethyl    OCc1ccccc1-c1ccccc1            OCc1[c]cccc1-c1ccccc1 + [H]            4.880
methoxy          COc1ccccc1-c1ccccc1            COc1[c]cccc1-c1ccccc1 + [H]            4.863
methylsulfonyl   CS(=O)(=O)c1ccccc1-c1ccccc1    CS(=O)(=O)c1[c]cccc1-c1ccccc1 + [H]    4.976
cyclopropyl      c1ccc(-c2ccccc2C2CC2)cc1       [c]1cccc(-c2ccccc2)c1C1CC1 + [H]       4.825
dimethylamino    CN(C)c1ccccc1-c1ccccc1         CN(C)c1[c]cccc1-c1ccccc1 + [H]         4.842
hydroxy          Oc1ccccc1-c1ccccc1             Oc1[c]cccc1-c1ccccc1 + [H]             4.973
H                biphenyl, c1ccc(-c2ccccc2)cc1  [c]1cccc(-c2ccccc2)c1 + [H]            4.882
vinyl            C=Cc1ccccc1-c1ccccc1           C=Cc1[c]cccc1-c1ccccc1 + [H]           4.867
isopropyl        CC(C)c1ccccc1-c1ccccc1         CC(C)c1[c]cccc1-c1ccccc1 + [H]         4.823
mercapto         Sc1ccccc1-c1ccccc1             Sc1[c]cccc1-c1ccccc1 + [H]             4.902
tert-butyl       CC(C)(C)c1ccccc1-c1ccccc1      CC(C)(C)c1[c]cccc1-c1ccccc1 + [H]      4.754

Deprotonation enthalpy

substituent      molecule                     product                          deprotonation enthalpy (eV)
acetyl           CC(=O)CC(C)CCc1ccccc1        CC(=O)[CH-]C(C)CCc1ccccc1        15.625
formyl           CC(CC=O)CCc1ccccc1           CC([CH-]C=O)CCc1ccccc1           15.485
nitro            CC(CCc1ccccc1)C[N+](=O)[O-]  CC([CH-][N+](=O)[O-])CCc1ccccc1  15.217
cyano            CC(CC#N)CCc1ccccc1           CC([CH-]C#N)CCc1ccccc1           16.023
methylsulfonyl   CC(CCc1ccccc1)CS(C)(=O)=O    CC([CH-]S(C)(=O)=O)CCc1ccccc1    15.798
carboxy          CC(CCc1ccccc1)CC(=O)O        CC([CH-]C(=O)O)CCc1ccccc1        15.735
methoxycarbonyl  COC(=O)CC(C)CCc1ccccc1       COC(=O)[CH-]C(C)CCc1ccccc1       15.892
carbamoyl        CC(CCc1ccccc1)CC(N)=O        CC([CH-]C(N)=O)CCc1ccccc1        15.998